Calculated forces (±0.9 kJ/mol/Å), one bond to hydrogen stretched or pressed. Atoms in the order of the SMILES, hydrogens last

molecule                   bond    relaxed length (Å)  length (Å)  force on H, away from its neighbour (kJ/mol/Å)  energy above the relaxed shape (kJ/mol)
C[Si](C)(C)CSCc1ccc(N)cc1  C1–H17  1.091               1.310       -379.9                                          51.1
C=C/C=C/S[C@@H](C=C)C(F)F  C8–H19  1.082               0.995       375.4                                           15.0